Electron affinities of radicals (calculated, isolated molecules, 298.15 K, from a machine-learned potential, ±0.5 kcal/mol):

| radical | anion | electron affinity (kcal/mol) |
| --- | --- | --- |
| N#C[CH]C=CC=CC1CO1 | N#C[CH-]C=CC=CC1CO1 | 47.1 |
| N#CC=CC=C[NH] | N#CC=CC=C[NH-] | 54.9 |
| N#CC=CC=CB([O])O | N#CC=CC=CB([O-])O | 83.8 |